Computed conformers (gas phase, atoms numbered as in the SMILES, hydrogens last, ±0.4 kJ/mol):

N[C@@H](C=O)c1ccoc1:

conformer,shape,energy above the lowest (kJ/mol)
1,H10-N1-C2-C3 158°; N1-C2-C3-O4 -14°; N1-C2-C5-C6 -49°,0.00
2,H10-N1-C2-C3 -142°; N1-C2-C3-O4 12°; N1-C2-C5-C6 -61°,0.40
3,H10-N1-C2-C3 71°; N1-C2-C3-O4 -137°; N1-C2-C5-C6 162°,1.87
4,H10-N1-C2-C3 48°; N1-C2-C3-O4 4°; N1-C2-C5-C6 69°,2.60
5,H10-N1-C2-C3 -30°; N1-C2-C3-O4 17°; N1-C2-C5-C6 93°,5.78

16
N[C@@H](C=O)c1ccoc1 conformer 1, 0.00 kJ/mol
N 0.306 1.398 1.476
C 0.747 0.189 0.815
C 0.484 -1.000 1.721
O 0.211 -0.898 2.889
C 0.055 -0.008 -0.496
C -1.357 0.079 -0.738
C -1.528 -0.212 -2.049
O -0.334 -0.475 -2.647
C 0.615 -0.346 -1.684
H 0.761 2.213 1.091
H 0.500 1.341 2.467
H 1.833 0.141 0.628
H 0.585 -1.985 1.233
H -2.117 0.345 -0.026
H -2.392 -0.267 -2.685
H 1.630 -0.515 -1.995

16
N[C@@H](C=O)c1ccoc1 conformer 2, 0.40 kJ/mol
N -1.790 1.184 0.348
C -0.569 0.623 0.893
C -0.889 -0.574 1.765
O -1.971 -1.104 1.798
C 0.435 0.170 -0.128
C 0.252 -0.846 -1.129
C 1.414 -0.902 -1.820
O 2.311 -0.003 -1.333
C 1.696 0.636 -0.305
H -1.655 1.490 -0.604
H -2.518 0.481 0.364
H -0.071 1.350 1.545
H -0.042 -0.958 2.357
H -0.626 -1.445 -1.299
H 1.752 -1.499 -2.647
H 2.270 1.396 0.194

16
N[C@@H](C=O)c1ccoc1 conformer 3, 1.87 kJ/mol
N 0.498 1.842 0.931
C 0.454 1.020 -0.272
C 1.871 0.561 -0.578
O 2.354 0.554 -1.681
C -0.354 -0.212 -0.015
C -0.943 -1.081 -0.994
C -1.525 -2.085 -0.299
O -1.343 -1.916 1.037
C -0.622 -0.775 1.191
H 0.945 2.729 0.741
H -0.443 2.038 1.246
H 0.076 1.527 -1.164
H 2.424 0.207 0.311
H -0.927 -0.962 -2.063
H -2.085 -2.955 -0.589
H -0.380 -0.493 2.198

16
N[C@@H](C=O)c1ccoc1 conformer 4, 2.60 kJ/mol
N 0.115 -1.793 1.025
C 0.360 -0.363 1.011
C 1.825 0.037 1.052
O 2.736 -0.752 1.023
C -0.302 0.275 -0.172
C -1.714 0.422 -0.386
C -1.850 1.016 -1.594
O -0.633 1.253 -2.155
C 0.293 0.793 -1.277
H 0.670 -2.221 1.756
H 0.447 -2.191 0.156
H -0.083 0.070 1.916
H 2.016 1.123 1.123
H -2.503 0.109 0.273
H -2.699 1.323 -2.174
H 1.320 0.900 -1.578

N[C@@H](C=O)c1nnno1:

conformer,shape,energy above the lowest (kJ/mol)
1,H10-N1-C2-C3 163°; N1-C2-C3-O4 131°; N1-C2-C5-N6 -18°,0.00
2,H10-N1-C2-C3 -19°; N1-C2-C3-O4 6°; N1-C2-C5-N6 -4°,1.07
3,H10-N1-C2-C3 164°; N1-C2-C3-O4 137°; N1-C2-C5-N6 126°,1.91
4,H10-N1-C2-C3 58°; N1-C2-C3-O4 -5°; N1-C2-C5-N6 144°,2.12
5,H10-N1-C2-C3 20°; N1-C2-C3-O4 -15°; N1-C2-C5-N6 -116°; hydrogen bond N1-H···O4 2.17 Å,2.20

13
N[C@@H](C=O)c1nnno1 conformer 1, 0.00 kJ/mol
N -1.028 -0.596 -1.383
C -0.770 -0.046 -0.071
C -0.971 -1.160 0.958
O -0.186 -1.423 1.828
C 0.581 0.573 0.104
N 1.616 0.380 -0.651
N 2.600 1.144 -0.057
N 2.189 1.740 0.955
O 0.811 1.388 1.116
H -1.177 0.140 -2.058
H -0.229 -1.131 -1.699
H -1.527 0.710 0.150
H -1.908 -1.719 0.809

13
N[C@@H](C=O)c1nnno1 conformer 2, 1.07 kJ/mol
N 0.495 -0.685 1.634
C 0.135 -0.749 0.245
C -1.343 -1.098 0.068
O -2.097 -1.184 0.999
C 0.411 0.511 -0.516
N 0.859 1.627 -0.035
N 0.955 2.447 -1.142
N 0.598 1.880 -2.188
O 0.214 0.541 -1.824
H -0.345 -0.578 2.189
H 1.104 0.099 1.819
H 0.684 -1.543 -0.279
H -1.669 -1.269 -0.970

13
N[C@@H](C=O)c1nnno1 conformer 3, 1.91 kJ/mol
N 0.229 0.180 1.778
C -0.533 -0.046 0.566
C -1.304 1.227 0.228
O -1.402 1.673 -0.883
C 0.255 -0.510 -0.615
N 0.038 -1.564 -1.335
N 1.054 -1.537 -2.270
N 1.811 -0.560 -2.118
O 1.314 0.181 -0.999
H 0.549 -0.690 2.178
H 1.040 0.758 1.598
H -1.284 -0.814 0.765
H -1.766 1.703 1.108

13
N[C@@H](C=O)c1nnno1 conformer 4, 2.12 kJ/mol
N 0.995 -1.390 0.479
C 0.015 -0.683 -0.307
C -1.443 -0.856 0.148
O -1.750 -1.600 1.039
C 0.321 0.775 -0.357
N 0.139 1.575 -1.359
N 0.511 2.810 -0.864
N 0.879 2.753 0.323
O 0.763 1.383 0.730
H 0.775 -2.377 0.474
H 0.938 -1.097 1.447
H 0.049 -1.027 -1.343
H -2.192 -0.268 -0.409

N[C@@H](CC(=O)[C@@]1(Cl)C[C@@](O)(OC(F)(F)F)CCCO1)B(O)O:

conformer,shape,energy above the lowest (kJ/mol)
1,H23-N1-C2-C3 65°; N1-C2-C3-C4 66°; C2-C3-C4-O5 10°; C3-C4-C6-Cl7 92°; C8-C9-O10-H30 51°; hydrogen bond O22-H···N1 2.21 Å,0.00
2,H23-N1-C2-C3 80°; N1-C2-C3-C4 -67°; C2-C3-C4-O5 0°; C3-C4-C6-Cl7 92°; C8-C9-O10-H30 -164°,28.38
3,H23-N1-C2-C3 -77°; N1-C2-C3-C4 72°; C2-C3-C4-O5 9°; C3-C4-C6-Cl7 92°; C8-C9-O10-H30 -163°,31.97
4,H23-N1-C2-C3 -176°; N1-C2-C3-C4 60°; C2-C3-C4-O5 -86°; C3-C4-C6-Cl7 78°; C8-C9-O10-H30 -160°,34.63
5,H23-N1-C2-C3 46°; N1-C2-C3-C4 64°; C2-C3-C4-O5 43°; C3-C4-C6-Cl7 67°; C8-C9-O10-H30 43°; hydrogen bond O21-H···N1 2.22 Å,59.00

N[C@@H](CC(=O)[C@@]1(Cl)C[C@](O)(OC(F)(F)F)CCCO1)B(O)O:

conformer,shape,energy above the lowest (kJ/mol)
1,H23-N1-C2-C3 44°; N1-C2-C3-C4 -69°; C2-C3-C4-O5 61°; C3-C4-C6-Cl7 65°; C8-C9-O10-H30 -43°; hydrogen bond N1-H···O5 2.18 Å; hydrogen bond O10-H···O5 2.04 Å; hydrogen bond O22-H···N1 2.13 Å,0.00
2,H23-N1-C2-C3 -49°; N1-C2-C3-C4 -65°; C2-C3-C4-O5 0°; C3-C4-C6-Cl7 96°; C8-C9-O10-H30 -178°; hydrogen bond O22-H···N1 2.15 Å,7.29
3,H23-N1-C2-C3 63°; N1-C2-C3-C4 56°; C2-C3-C4-O5 75°; C3-C4-C6-Cl7 119°; C8-C9-O10-H30 178°; hydrogen bond O22-H···O5 1.84 Å,20.99
4,H23-N1-C2-C3 67°; N1-C2-C3-C4 -166°; C2-C3-C4-O5 35°; C3-C4-C6-Cl7 -48°; C8-C9-O10-H30 167°,53.94

N[C@@H](CC(=O)[C@]1(Cl)C[C@@](O)(OC(F)(F)F)CCCO1)B(O)O:

conformer,shape,energy above the lowest (kJ/mol)
1,H23-N1-C2-C3 163°; N1-C2-C3-C4 -64°; C2-C3-C4-O5 -53°; C3-C4-C6-Cl7 60°; C8-C9-O10-H30 47°; hydrogen bond O10-H···N1 1.79 Å,0.00
2,H23-N1-C2-C3 161°; N1-C2-C3-C4 -64°; C2-C3-C4-O5 -37°; C3-C4-C6-Cl7 -67°; C8-C9-O10-H30 37°; hydrogen bond O10-H···O5 1.98 Å,15.85
3,H23-N1-C2-C3 76°; N1-C2-C3-C4 -66°; C2-C3-C4-O5 -8°; C3-C4-C6-Cl7 -97°; C8-C9-O10-H30 175°,34.38
4,H23-N1-C2-C3 -166°; N1-C2-C3-C4 -70°; C2-C3-C4-O5 8°; C3-C4-C6-Cl7 76°; C8-C9-O10-H30 -175°,39.90

N[C@@H](CC(=O)[C@]1(Cl)C[C@](O)(OC(F)(F)F)CCCO1)B(O)O:

conformer,shape,energy above the lowest (kJ/mol)
1,H23-N1-C2-C3 39°; N1-C2-C3-C4 -164°; C2-C3-C4-O5 -6°; C3-C4-C6-Cl7 -107°; C8-C9-O10-H30 -50°; hydrogen bond O21-H···O5 1.95 Å,0.00
2,H23-N1-C2-C3 84°; N1-C2-C3-C4 -163°; C2-C3-C4-O5 -31°; C3-C4-C6-Cl7 -77°; C8-C9-O10-H30 -29°; hydrogen bond O22-H···O5 1.82 Å,4.59
3,H23-N1-C2-C3 -158°; N1-C2-C3-C4 -68°; C2-C3-C4-O5 -1°; C3-C4-C6-Cl7 74°; C8-C9-O10-H30 164°,14.59
4,H23-N1-C2-C3 39°; N1-C2-C3-C4 72°; C2-C3-C4-O5 17°; C3-C4-C6-Cl7 74°; C8-C9-O10-H30 164°,16.88
5,H23-N1-C2-C3 -74°; N1-C2-C3-C4 69°; C2-C3-C4-O5 22°; C3-C4-C6-Cl7 68°; C8-C9-O10-H30 -42°,17.12